A distorted molecule: calculated positions (Å) and forces (meV/Å, ±9); atoms in the order of the SMILES, hydrogens last

C=C(/C=C/C(C)(C)C)c1ccc(F)cc1

Energy above the relaxed shape: 575 meV

atom x y z Fx Fy Fz
C1 1.174 -2.804 1.058 -8 -7 11
C2 0.842 -1.643 0.470 -1 9 -16
C3 -0.066 -0.708 1.141 -4 -18 -6
C4 -0.626 0.365 0.568 30 38 -97
C5 -1.586 1.331 1.208 -518 -1043 462
C6 -1.947 0.866 2.670 3959 8781 -249
C7 -0.972 2.732 1.137 -99 -158 478
C8 -2.886 1.318 0.397 18 38 -104
C9 1.380 -1.309 -0.873 -9 -13 -14
C10 1.206 -2.187 -1.943 -21 -28 32
C11 1.731 -1.903 -3.200 18 11 -10
C12 2.435 -0.727 -3.367 11 26 8
F13 2.948 -0.441 -4.576 -2 -5 -4
C14 2.630 0.172 -2.332 -5 -24 -24
C15 2.092 -0.126 -1.087 8 19 21
H16 0.775 -3.066 2.029 6 4 -3
H17 1.849 -3.501 0.584 3 -2 -1
H18 -0.302 -0.956 2.170 11 0 -19
H19 -0.387 0.585 -0.469 26 -7 -20
H20 -0.989 1.003 3.271 -1157 -701 -490
H21 -2.592 1.712 3.073 325 -1328 -309
H22 -2.345 -0.003 2.746 -2554 -5576 430
H23 -1.669 3.475 1.528 2 15 0
H24 -0.733 2.999 0.108 -33 -68 -9
H25 -0.054 2.782 1.724 4 21 -8
H26 -2.693 1.566 -0.647 -23 3 -46
H27 -3.356 0.335 0.432 6 5 -14
H28 -3.589 2.051 0.795 3 -1 9
H29 0.643 -3.098 -1.791 13 18 -2
H30 1.597 -2.573 -4.036 -2 -2 -3
H31 3.193 1.077 -2.507 -5 -7 3
H32 2.237 0.562 -0.266 -3 -2 -5